**Calculated heats of reaction (isolated molecules, 298.15 K, ±0.04 eV)**

reaction: type; reaction enthalpy (eV); ΔG (eV); log10 K
- C=CC(SC=Cc1ccco1)c1ccccc1 + water, O → CC(O)C(SC=Cc1ccco1)c1ccccc1: addition of water to the C=C bond; -0.571; -0.065; 1.1
- C=CC(SC=Cc1ccco1)c1ccccc1 + methane, C → C=CCSC=Cc1ccco1 + toluene, Cc1ccccc1: exchange of groups with methane; 0.156; 0.008; -0.1
- C=CC(SC=Cc1ccco1)c1ccccc1 + chlorine, ClCl → C=CC(Cl)(SC=Cc1ccco1)c1ccccc1 + hydrogen chloride, Cl: chlorination of a saturated carbon; -1.148; -1.104; 18.7
- C=CC(SC=Cc1ccco1)c1ccccc1 + chlorine, ClCl → C=CC(SC=Cc1ccco1)c1ccc(Cl)cc1 + hydrogen chloride, Cl: chlorination of the aromatic ring; -1.248; -1.231; 20.8
- C=CC(SC=Cc1ccco1)c1ccccc1 + bromine, BrBr → BrCC(Br)C(SC=Cc1ccco1)c1ccccc1: addition of bromine to the C=C bond; -1.245; -0.705; 11.9
- C=CC(SC=Cc1ccco1)c1ccccc1 + methane, C → ethylene, C=C + CC(SC=Cc1ccco1)c1ccccc1: exchange of groups with methane; 0.214; 0.163; -2.8
- C=CC(SC=Cc1ccco1)c1ccccc1 + 1,3-butadiene, C=CC=C → C1=CCC(C(SC=Cc2ccco2)c2ccccc2)CC1: Diels-Alder reaction with 1,3-butadiene; -1.715; -1.048; 17.7
- C=CC(SC=Cc1ccco1)c1ccccc1 + hydrogen, [H][H] → CCC(SC=Cc1ccco1)c1ccccc1: hydrogenation of the C=C bond; -1.337; -0.967; 16.3
- CS(=O)(=O)C1CN=NN1 + chlorine, ClCl → O=S(=O)(CCl)C1CN=NN1 + hydrogen chloride, Cl: chlorination of a saturated carbon; -0.904; -0.893; 15.1
- CS(=O)(=O)C1CN=NN1 + chlorine, ClCl → CS(=O)(=O)C1NN=NC1Cl + hydrogen chloride, Cl: chlorination of a saturated carbon; -1.066; -1.072; 18.1